## Reaction energies, calculated (isolated molecules, 298.15 K, machine-learned potential, ±0.7 kcal/mol)

reaction	type	heat of reaction (kcal/mol)
NCCC(F)C1CC1 + hydrogen, [H][H] -> CC(C)C(F)CCN	opening of the three-membered ring with hydrogen	-36.9
CNS(=O)(=O)c1cccc(OC(C)=O)c1 + chlorine, ClCl -> CNS(=O)(=O)c1cccc(OC(C)=O)c1Cl + hydrogen chloride, Cl	chlorination of the aromatic ring	-25.5